Bond lengths and angles, computed (isolated molecules, atoms numbered as in the SMILES, hydrogens last)

O=S(=O)(Nc1ccc2ncnnc2c1)c1nccc2ncncc12

bond,length (Å)
O1=S2,1.422
S2=O3,1.425
S2-N4,1.638
N4-C5,1.424
C5:C6,1.423
C6:C7,1.367
C7:C8,1.416
C8:N9,1.353
N9:C10,1.311
C10:N11,1.363
N11:N12,1.299
N12:C13,1.361
C13:C14,1.413
S2-C15,1.795
C15:N16,1.307
N16:C17,1.361
C17:C18,1.368
C18:C19,1.412
C19:N20,1.361
N20:C21,1.309
C21:N22,1.361
N22:C23,1.311
C23:C24,1.421
C14:C5,1.369
C24:C15,1.419
C13:C8,1.409
C24:C19,1.410

angle,value (degrees)
O1-S2-O3,121.7
O1-S2-N4,106.6
O1-S2-C15,106.9
O3-S2-N4,108.1
O3-S2-C15,108.0
N4-S2-C15,104.5
S2-N4-C5,120.3
N4-C5-C6,119.0
N4-C5-C14,120.0
C6-C5-C14,120.9
C5-C6-C7,120.5
C6-C7-C8,119.7
C7-C8-N9,120.9
C7-C8-C13,119.3

CN(C)c1cccnc1P(=O)(O)O

bond,length (Å)
C1-N2,1.469
N2-C3,1.456
N2-C4,1.420
C4:C5,1.393
C5:C6,1.390
C6:C7,1.386
C7:N8,1.335
N8:C9,1.338
C9-P10,1.815
P10=O11,1.458
P10-O12,1.585
P10-O13,1.568
C9:C4,1.401

angle,value (degrees)
C1-N2-C3,110.2
C1-N2-C4,112.2
C3-N2-C4,114.0
N2-C4-C5,124.1
N2-C4-C9,118.6
C5-C4-C9,117.3
C4-C5-C6,119.2
C5-C6-C7,119.2
C6-C7-N8,122.4
C7-N8-C9,118.4
N8-C9-P10,114.4
N8-C9-C4,123.4
P10-C9-C4,122.1
C9-P10-O11,114.7

CC(=O)O/C(=C/C1CC1)C1CC1

bond,length (Å)
C1-C2,1.499
C2=O3,1.202
C2-O4,1.353
O4-C5,1.409
C5=C6,1.332
C6-C7,1.471
C7-C8,1.508
C8-C9,1.498
C5-C10,1.479
C10-C11,1.506
C11-C12,1.500
C9-C7,1.511
C12-C10,1.504

angle,value (degrees)
C1-C2-O3,125.8
C1-C2-O4,110.5
O3-C2-O4,123.7
C2-O4-C5,116.1
O4-C5-C6,116.5
O4-C5-C10,115.7
C6-C5-C10,127.7
C5-C6-C7,125.3
C6-C7-C8,118.2
C6-C7-C9,118.9
C8-C7-C9,59.5
C7-C8-C9,60.4
C8-C9-C7,60.2
C5-C10-C11,117.9

CNc1sccc1C#Cc1nc2c(o1)CCCC2

bond,length (Å)
C1-N2,1.448
N2-C3,1.368
C3:S4,1.725
S4:C5,1.728
C5:C6,1.357
C6:C7,1.431
C7-C8,1.412
C8#C9,1.213
C9-C10,1.412
C10:N11,1.300
N11:C12,1.389
C12:C13,1.349
C13:O14,1.367
C13-C15,1.480
C15-C16,1.535
C16-C17,1.532
C17-C18,1.534
C7:C3,1.384
O14:C10,1.363
C18-C12,1.488

angle,value (degrees)
C1-N2-C3,119.9
N2-C3-S4,122.1
N2-C3-C7,126.6
S4-C3-C7,111.2
C3-S4-C5,91.9
S4-C5-C6,111.8
C5-C6-C7,112.9
C6-C7-C8,126.9
C6-C7-C3,112.1
C8-C7-C3,121.0
C7-C8-C9,175.2
C8-C9-C10,179.7
C9-C10-N11,127.7
C9-C10-O14,117.6